**Geometry (calculated, gas phase, Å, at the energy minimum)**

31
C11H16N2O2
C 1.40 -2.20 0.87
N -0.87 -3.07 0.76
O -1.26 1.87 -0.25
C -0.39 -0.76 0.19
C -0.34 -4.42 0.83
H 1.74 2.16 -1.10
C -0.06 1.61 -0.37
H -0.01 5.77 -0.94
C 0.39 3.75 -1.50
H -0.38 3.57 -2.25
H 0.24 -4.69 -0.06
H 0.49 4.73 0.40
H 3.33 -1.30 1.01
H 2.55 0.94 0.34
H -2.71 -2.08 0.60
C -0.13 4.78 -0.50
H 0.29 -4.53 1.70
N 0.81 2.49 -0.91
C 0.50 0.30 0.08
O -1.50 4.63 -0.21
C 2.29 -1.14 0.77
H 1.27 4.16 -2.01
H -1.66 3.68 -0.11
H -1.43 -0.55 -0.04
H -2.14 -2.78 -0.92
H -2.76 -3.82 0.37
H -1.17 -5.11 0.93
C 0.03 -2.03 0.60
C -2.18 -2.92 0.16
C 1.85 0.12 0.38
H 1.79 -3.16 1.17
SMILES: CN(C)c1cccc(C(=O)NCCO)c1